Calculated conformers (gas phase, atoms numbered as in the SMILES, hydrogens last, from a machine-learned potential, ±0.4 kJ/mol)

C[C@@H](C[N+](=O)[O-])OC(=O)CCc1ccccc1:

conformer: shape | relative energy (kJ/mol)
- 1: C1-C2-C3-N4 64°; C2-C3-N4-O5 99°; C1-C2-O7-C8 75°; C2-O7-C8-O9 7°; O7-C8-C10-C11 32° | 0.00
- 2: C1-C2-C3-N4 43°; C2-C3-N4-O5 -101°; C1-C2-O7-C8 156°; C2-O7-C8-O9 -1°; O7-C8-C10-C11 -75° | 0.41
- 3: C1-C2-C3-N4 64°; C2-C3-N4-O5 91°; C1-C2-O7-C8 161°; C2-O7-C8-O9 -1°; O7-C8-C10-C11 46° | 0.77
- 4: C1-C2-C3-N4 66°; C2-C3-N4-O5 91°; C1-C2-O7-C8 164°; C2-O7-C8-O9 -4°; O7-C8-C10-C11 179° | 0.78
- 5: C1-C2-C3-N4 60°; C2-C3-N4-O5 98°; C1-C2-O7-C8 90°; C2-O7-C8-O9 -3°; O7-C8-C10-C11 -42° | 1.05

COc1cc2cccc(C=O)c2[nH]1:

- 1: C1-O2-C3-C4 0°; C8-C9-C10-O11 180°; hydrogen bond N13-H···O11 2.24 Å | 0.00
- 2: C1-O2-C3-C4 180°; C8-C9-C10-O11 180°; hydrogen bond N13-H···O11 2.18 Å | 13.66
- 3: C1-O2-C3-C4 0°; C8-C9-C10-O11 0° | 26.06

CN(CP(C)C)C(=O)CC1CCC1:

- 1: C1-N2-C3-P4 81°; N2-C3-P4-C5 178°; C1-N2-C7-O8 177°; N2-C7-C9-C10 -179°; C7-C9-C10-C11 176° | 0.00
- 2: C1-N2-C3-P4 79°; N2-C3-P4-C5 76°; C1-N2-C7-O8 179°; N2-C7-C9-C10 171°; C7-C9-C10-C11 -69° | 0.05
- 3: C1-N2-C3-P4 -80°; N2-C3-P4-C5 -77°; C1-N2-C7-O8 -177°; N2-C7-C9-C10 85°; C7-C9-C10-C11 167° | 0.73
- 4: C1-N2-C3-P4 80°; N2-C3-P4-C5 178°; C1-N2-C7-O8 179°; N2-C7-C9-C10 -93°; C7-C9-C10-C11 52° | 0.82
- 5: C1-N2-C3-P4 74°; N2-C3-P4-C5 77°; C1-N2-C7-O8 -4°; N2-C7-C9-C10 165°; C7-C9-C10-C11 -70° | 4.60

CCCNc1cccc(S(C)(=O)=O)c1:

- 1: C1-C2-C3-N4 179°; C2-C3-N4-C5 173°; C3-N4-C5-C6 -165°; C8-C9-S10-C11 -88° | 0.00
- 2: C1-C2-C3-N4 60°; C2-C3-N4-C5 65°; C3-N4-C5-C6 -162°; C8-C9-S10-C11 -90° | 0.23
- 3: C1-C2-C3-N4 -180°; C2-C3-N4-C5 -173°; C3-N4-C5-C6 -17°; C8-C9-S10-C11 -87° | 0.68
- 4: C1-C2-C3-N4 -65°; C2-C3-N4-C5 -177°; C3-N4-C5-C6 165°; C8-C9-S10-C11 90° | 1.27
- 5: C1-C2-C3-N4 -178°; C2-C3-N4-C5 67°; C3-N4-C5-C6 -162°; C8-C9-S10-C11 87° | 1.67

N[C@@H]1C[C@H]1C(F)(F)F:

- 1: H9-N1-C2-C3 -83°; C3-C4-C5-F6 35° | 0.00
- 2: H9-N1-C2-C3 147°; C3-C4-C5-F6 157° | 8.67
- 3: H9-N1-C2-C3 41°; C3-C4-C5-F6 155° | 10.93

COc1c[nH]c2cc(C(C)(C)C)ccc12:

- 1: C1-O2-C3-C4 0°; C7-C8-C9-C10 0° | 0.00
- 2: C1-O2-C3-C4 109°; C7-C8-C9-C10 1° | 8.10
- 3: C1-O2-C3-C4 179°; C7-C8-C9-C10 -180° | 16.38